# Electron affinities of radicals, computed (isolated molecules, 298.15 K, machine-learned potential, ±0.03 eV)

radical: anion, electron affinity (eV)
- [CH2]C(=O)OC1CCC(Cc2ccccc2)CC1: [CH2-]C(=O)OC1CCC(Cc2ccccc2)CC1, 1.846